Conformers, calculated (gas phase, atoms numbered as in the SMILES, hydrogens last, from a machine-learned potential, ±0.004 eV)

**CC(=O)NCS(=O)(=O)NCC(C)(C)C**

conformer  shape                                                                                           energy above the lowest (eV)
1          C1-C2-N4-C5 -178°; C2-N4-C5-S6 96°; N4-C5-S6-O7 52°; C5-S6-N9-C10 82°; S6-N9-C10-C11 129°       0.000
2          C1-C2-N4-C5 -171°; C2-N4-C5-S6 99°; N4-C5-S6-O7 -176°; C5-S6-N9-C10 -83°; S6-N9-C10-C11 -176°   0.004
3          C1-C2-N4-C5 175°; C2-N4-C5-S6 -109°; N4-C5-S6-O7 -176°; C5-S6-N9-C10 112°; S6-N9-C10-C11 -125°  0.047
4          C1-C2-N4-C5 166°; C2-N4-C5-S6 -96°; N4-C5-S6-O7 48°; C5-S6-N9-C10 -90°; S6-N9-C10-C11 145°      0.120
5          C1-C2-N4-C5 168°; C2-N4-C5-S6 -103°; N4-C5-S6-O7 60°; C5-S6-N9-C10 -76°; S6-N9-C10-C11 -123°    0.127

**CCC(=O)[C@@]1(CN)CO[C@@H]2CCC[C@H](OCN)[C@H]2[C@@]1(C)OC**

conformer  shape                                                                                        energy above the lowest (eV)
1          C1-C2-C3-O4 2°; C2-C3-C5-C6 -137°; C3-C5-C6-N7 68°; C5-C6-N7-H30 88°; C13-C14-O15-C16 86°    0.000
2          C1-C2-C3-O4 33°; C2-C3-C5-C6 -144°; C3-C5-C6-N7 66°; C5-C6-N7-H30 166°; C13-C14-O15-C16 83°  0.003
3          C1-C2-C3-O4 -14°; C2-C3-C5-C6 42°; C3-C5-C6-N7 55°; C5-C6-N7-H30 -174°; C13-C14-O15-C16 89°  0.136
4          C1-C2-C3-O4 33°; C2-C3-C5-C6 57°; C3-C5-C6-N7 40°; C5-C6-N7-H30 65°; C13-C14-O15-C16 86°     0.154
5          C1-C2-C3-O4 28°; C2-C3-C5-C6 56°; C3-C5-C6-N7 50°; C5-C6-N7-H30 167°; C13-C14-O15-C16 86°    0.207